# Calculated enthalpies of isomers (isolated molecules, 298.15 K, ±1.8 kJ/mol)

## C7H7F2N

| isomer | enthalpy above the lowest of these (kJ/mol) |
| --- | --- |
| Nc1ccc(C(F)F)cc1 | 0.0 |
| N#CCC1=C[C@@H](C(F)F)C1 | 171.8 |
| CC#C[C@@H](C#N)CC(F)F | 198.4 |

## C5H14O2SSi

| isomer | enthalpy above the lowest of these (kJ/mol) |
| --- | --- |
| C[Si](C)(C)C(O)(O)CS | 0.0 |
| C[Si](C)(C)CS(C)(=O)=O | 5.8 |
| CC(C)CO[SiH2][S@@](C)=O | 82.8 |
| CC(C)[SiH2]OC[S@@](C)=O | 94.0 |
| CC(C)C[SiH2]S(C)(=O)=O | 129.2 |